## Proton affinity by substituent, calculated (gas phase, 298.15 K, from a machine-learned potential, ±1.6 kJ/mol)

substituent,molecule,product,proton affinity (kJ/mol)
bromo,BrC1CO1,BrC1C[OH+]1,744.4
chloro,ClC1CO1,ClC1C[OH+]1,740.6
carboxy,O=C(O)C1CO1,O=C(O)C1C[OH+]1,776.7
dihydroxyboryl,OB(O)C1CO1,OB(O)C1C[OH+]1,808.8
allyl,C=CCC1CO1,C=CCC1C[OH+]1,822.0
chloromethyl,ClCC1CO1,ClCC1C[OH+]1,788.1
hydroxymethyl,OCC1CO1,OCC1C[OH+]1,815.6
nitro,O=[N+]([O-])C1CO1,O=[N+]([O-])C1C[OH+]1,706.4